Reaction enthalpies from bond strengths, computed (isolated molecules, 298.15 K, bond dissociation enthalpies in kcal/mol, ±0.6 kcal/mol):

CS(=O)(=O)c1ccc2cccc(F)c2c1 + Cl -> CS(=O)(=O)c1ccc2c(Cl)ccc(F)c2c1 + [H][H]
Broken: C-H in CS(=O)(=O)c1ccc2cccc(F)c2c1 114.3, Cl-H in Cl 103.0
Formed: C-Cl in CS(=O)(=O)c1ccc2c(Cl)ccc(F)c2c1 97.1, H-H in [H][H] 104.1
ΔH = 217.3 - 201.2 = 16.1 kcal/mol

CCc1ccc(CO)o1 + ClCl -> Cl + CC(Cl)c1ccc(CO)o1
Broken: H-C in CCc1ccc(CO)o1 84.5, Cl-Cl in ClCl 57.8
Formed: H-Cl in Cl 103.0, C-Cl in CC(Cl)c1ccc(CO)o1 68.3
ΔH = 142.3 - 171.3 = -29.0 kcal/mol